Computed bonds broken and formed (gas phase, 298.15 K, bond dissociation enthalpies in kJ/mol, machine-learned potential, ±2 kJ/mol):

O=C(O)CNC(=O)C[N+](=O)[O-] + hydrogen chloride (Cl) -> O=C(O)CNCl + O=CC[N+](=O)[O-]
Broken: N-C in O=C(O)CNC(=O)C[N+](=O)[O-] 416, Cl-H in hydrogen chloride (Cl) 431
Formed: N-Cl in O=C(O)CNCl 246, C-H in O=CC[N+](=O)[O-] 379
ΔH = 847 - 625 = 222 kJ/mol

O=CCC(=O)NCBr + hydrogen bromide (Br) -> O=CBr + CC(=O)NCBr
Broken: C-C in O=CCC(=O)NCBr 334, Br-H in hydrogen bromide (Br) 365
Formed: C-Br in O=CBr 283, C-H in CC(=O)NCBr 411
ΔH = 699 - 694 = 5 kJ/mol